Tautomeric equilibria, calculated (gas phase, 298.15 K, from a machine-learned potential, ±0.6 kcal/mol)

| tautomer A | tautomer B | ΔH (A to B) (kcal/mol) | ΔG (A to B) (kcal/mol) | B at equilibrium (%) |
| --- | --- | --- | --- | --- |
| CC(=O)CC(=O)NCC(C)C | C=C(O)CC(O)=NCC(C)C | 25.9 | 26.7 | <1 |
| CC(=O)CC(=O)NCC(C)C | CC(=O)CC(O)=NCC(C)C | 13.6 | 13.8 | <1 |
| CC(=O)CC(=O)NCC(C)C | CC(O)=CC(O)=NCC(C)C | 17.8 | 18.6 | <1 |
| CC(=O)CC(=O)NCC(C)C | C=C(O)C=C(O)NCC(C)C | 29.5 | 29.9 | <1 |
| CNC(C)(F)c1cnc(Nc2ncsn2)cn1 | CNC(C)(F)c1cnc(N=c2ncs[nH]2)cn1 | 14.0 | 14.3 | <1 |
| CNC(C)(F)c1cnc(Nc2ncsn2)cn1 | CNC(C)(F)c1c[nH]c(=Nc2ncsn2)cn1 | 7.9 | 8.4 | <1 |
| CC(=O)OCOC(=O)C(O)N(C)C | CC(=O)OCOC(O)C(=O)N(C)C | -6.6 | -6.6 | >99 |
| CC(=O)OCOC(=O)C(O)N(C)C | C=C(O)OCOC(O)=C(O)N(C)C | 45.7 | 46.7 | <1 |
| CC(=O)OCOC(=O)C(O)N(C)C | C=C(O)OCOC(=O)C(O)N(C)C | 24.4 | 25.2 | <1 |
| CC(=O)OCOC(=O)C(O)N(C)C | CC(=O)OCOC(O)=C(O)N(C)C | 21.0 | 21.2 | <1 |